**Tautomers, calculated (isolated molecules, 298.15 K, ±0.02 eV)**

tautomer A                tautomer B                ΔH (A to B) (eV)  ΔG (A to B) (eV)
CC(O)=CCC(S)Br            CC(=O)CCC(S)Br            -0.439            -0.472
C=C(O)CCC(S)Br            CC(=O)CCC(S)Br            -0.520            -0.541
CC(O)=NC(Br)CS(C)(=O)=O   CC(=O)NC(Br)CS(C)(=O)=O   -0.514            -0.533
C=C(O)NC(Br)CS(C)(=O)=O   CC(=O)NC(Br)CS(C)(=O)=O   -1.026            -1.077
CC(O)=NC(Br)C[Si](C)(C)C  CC(=O)NC(Br)C[Si](C)(C)C  -0.531            -0.547
C=C(O)NC(Br)C[Si](C)(C)C  CC(=O)NC(Br)C[Si](C)(C)C  -0.989            -1.030
C=C(O)OC(Br)CC(=N)O       CC(=O)OC(Br)CC(N)=O       -1.638            -1.693
C=C(O)OC(Br)CC(N)=O       CC(=O)OC(Br)CC(N)=O       -0.980            -1.053
C=C(O)OC(Br)C=C(N)O       CC(=O)OC(Br)CC(N)=O       -1.980            -2.041
CC(=O)OC(Br)CC(=N)O       CC(=O)OC(Br)CC(N)=O       -0.564            -0.603
C=C(O)OCC(C)Br            CC(=O)OCC(C)Br            -1.127            -1.143
CC(Br)=C(N)O              CC(Br)C(N)=O              -0.967            -0.946
CC(Br)C(=N)O              CC(Br)C(N)=O              -0.538            -0.552
COC(O)=C(Br)CC(F)F        COC(=O)C(Br)CC(F)F        -1.053            -1.043
COC(O)=C(Br)CC1CCC1       COC(=O)C(Br)CC1CCC1       -1.047            -1.043
COC(O)=C(Br)CC1CO1        COC(=O)C(Br)CC1CO1        -1.011            -1.038
COC(O)=C(C)Br             COC(=O)C(C)Br             -1.062            -1.049
COCC(Br)CC=C(O)O          COCC(Br)CCC(=O)O          -0.904            -0.938
CS(=O)C(Br)CC=C(O)O       CS(=O)C(Br)CCC(=O)O       -0.873            -0.855